Computed conformers (isolated molecules, atoms numbered as in the SMILES, hydrogens last, from a machine-learned potential, ±0.1 kcal/mol)

CC(=O)[C@H]1[C@H](C)CS[C@H](B(O)O)[C@@]1(C)NN

conformer	shape	ΔE (kcal/mol)
1	C1-C2-C4-C5 114°; S8-C9-B10-O11 84°; C9-B10-O11-H28 -2°; C9-B10-O12-H29 176°; C9-C13-N15-N16 -66°; C2 on C4 equatorial; C6 on C5 equatorial; B10 on C9 axial; C14 on C13 equatorial; N15 on C13 axial; hydrogen bond N15-H···O3 2.08 Å	0.00
2	C1-C2-C4-C5 87°; S8-C9-B10-O11 -54°; C9-B10-O11-H28 176°; C9-B10-O12-H29 -175°; C9-C13-N15-N16 -57°; C2 on C4 axial; C6 on C5 axial; B10 on C9 equatorial; C14 on C13 axial; N15 on C13 equatorial; hydrogen bond N15-H···O3 2.21 Å	6.14
3	C1-C2-C4-C5 -75°; S8-C9-B10-O11 154°; C9-B10-O11-H28 -2°; C9-B10-O12-H29 3°; C9-C13-N15-N16 178°	8.35

C1CC[C@H]2CC[C@H]3CCN[C@H]3[C@@H]2CNC1

conformer	shape	ΔE (kcal/mol)
1	C3 on C4 equatorial; C8 on C7 axial; N10 on C11 equatorial; C13 on C12 equatorial	0.00
2	differs in other angles	0.91
3	C3 on C4 equatorial; C8 on C7 axial; N10 on C11 equatorial; C13 on C12 equatorial	1.60
4	differs in other angles	1.94
5	differs in other angles	3.68

C1CC[C@H]2CC[C@H]3CCN[C@@H]3[C@H]2CNC1

conformer	shape	ΔE (kcal/mol)
1	C3 on C4 axial; C8 on C7 equatorial; N10 on C11 equatorial; C13 on C12 equatorial	0.00
2	C3 on C4 axial; C8 on C7 equatorial; N10 on C11 equatorial; C13 on C12 equatorial	0.35
3	differs in other angles	5.19
4	differs in other angles	5.36

C1CC[C@H]2CC[C@@H]3CCN[C@H]3[C@H]2CNC1

conformer	shape	ΔE (kcal/mol)
1	C3 on C4 equatorial; C8 on C7 equatorial; N10 on C11 equatorial; C13 on C12 axial	0.00
2	C3 on C4 equatorial; C8 on C7 equatorial; N10 on C11 equatorial; C13 on C12 axial	0.59
3	C3 on C4 equatorial; C8 on C7 equatorial; N10 on C11 equatorial; C13 on C12 axial	3.20
4	C3 on C4 equatorial; C8 on C7 equatorial; N10 on C11 equatorial; C13 on C12 axial	5.29
5	differs in other angles	5.56

C#C/C=C/OCCOC

conformer	shape	ΔE (kcal/mol)
1	C3-C4-O5-C6 0°; C4-O5-C6-C7 -180°; O5-C6-C7-O8 -180°; C6-C7-O8-C9 -180°	0.00
2	C3-C4-O5-C6 0°; C4-O5-C6-C7 -179°; O5-C6-C7-O8 73°; C6-C7-O8-C9 -175°	0.10
3	C3-C4-O5-C6 1°; C4-O5-C6-C7 178°; O5-C6-C7-O8 77°; C6-C7-O8-C9 -82°	0.69
4	C3-C4-O5-C6 174°; C4-O5-C6-C7 -82°; O5-C6-C7-O8 72°; C6-C7-O8-C9 -174°	0.79
5	C3-C4-O5-C6 0°; C4-O5-C6-C7 -180°; O5-C6-C7-O8 179°; C6-C7-O8-C9 83°	1.37

C#C/C=C\OCCOC

conformer	shape	ΔE (kcal/mol)
1	C3-C4-O5-C6 175°; C4-O5-C6-C7 -83°; O5-C6-C7-O8 72°; C6-C7-O8-C9 -175°	0.00
2	C3-C4-O5-C6 174°; C4-O5-C6-C7 -82°; O5-C6-C7-O8 73°; C6-C7-O8-C9 -172°	0.01
3	C3-C4-O5-C6 -2°; C4-O5-C6-C7 -79°; O5-C6-C7-O8 -73°; C6-C7-O8-C9 177°	0.92
4	C3-C4-O5-C6 -2°; C4-O5-C6-C7 -178°; O5-C6-C7-O8 72°; C6-C7-O8-C9 -176°	1.01
5	C3-C4-O5-C6 165°; C4-O5-C6-C7 -82°; O5-C6-C7-O8 -179°; C6-C7-O8-C9 178°	1.13